# Conformers (calculated, gas phase, atoms numbered as in the SMILES, hydrogens last, machine-learned potential, ±0.4 kJ/mol)

## C[C@@H]1C=CCC[C@@H]1CCO

| conformer | shape | relative energy (kJ/mol) |
| --- | --- | --- |
| 1 | C6-C7-C8-C9 177°; C7-C8-C9-O10 -60°; C8-C9-O10-H26 -180° | 0.0 |
| 2 | C6-C7-C8-C9 178°; C7-C8-C9-O10 -57°; C8-C9-O10-H26 -61° | 0.5 |
| 3 | C6-C7-C8-C9 176°; C7-C8-C9-O10 -179°; C8-C9-O10-H26 58° | 1.1 |
| 4 | C6-C7-C8-C9 69°; C7-C8-C9-O10 60°; C8-C9-O10-H26 178° | 1.2 |
| 5 | C6-C7-C8-C9 176°; C7-C8-C9-O10 -176°; C8-C9-O10-H26 -179° | 1.2 |

## C[C@@H]1C=CCC[C@@H]1[SiH3]

| conformer | shape | relative energy (kJ/mol) |
| --- | --- | --- |
| 1 | differs in other angles | 0.0 |
| 2 | differs in other angles | 1.3 |

## C[C@@H]1C=CCC[C@H]1[SiH3]

| conformer | shape | relative energy (kJ/mol) |
| --- | --- | --- |
| 1 | differs in other angles | 0.0 |
| 2 | differs in other angles | 3.2 |

## C[C@@H]1C=CCC[C@@H]1c1ccncc1

| conformer | shape | relative energy (kJ/mol) |
| --- | --- | --- |
| 1 | C6-C7-C8-C9 156° | 0.0 |
| 2 | C6-C7-C8-C9 -80° | 3.8 |

## C[C@@H]1C=CCC[C@H]1c1ccncc1

| conformer | shape | relative energy (kJ/mol) |
| --- | --- | --- |
| 1 | C6-C7-C8-C9 61° | 0.0 |
| 2 | C6-C7-C8-C9 -80° | 5.1 |

## C[C@@H]1CCC=C[C@@H]1CC(=O)O

| conformer | shape | relative energy (kJ/mol) |
| --- | --- | --- |
| 1 | C6-C7-C8-C9 63°; C7-C8-C9-O10 21°; C8-C9-O11-H25 -178° | 0.0 |
| 2 | C6-C7-C8-C9 173°; C7-C8-C9-O10 -23°; C8-C9-O11-H25 177° | 0.3 |
| 3 | C6-C7-C8-C9 70°; C7-C8-C9-O10 11°; C8-C9-O11-H25 -178° | 1.4 |
| 4 | C6-C7-C8-C9 52°; C7-C8-C9-O10 -124°; C8-C9-O11-H25 179° | 2.8 |
| 5 | C6-C7-C8-C9 66°; C7-C8-C9-O10 -106°; C8-C9-O11-H25 -178° | 3.4 |